Bond dissociation enthalpies of CSc1ccc(C=O)c(C(N)=O)c1 (computed, isolated molecules, 298.15 K, machine-learned potential, ±2 kJ/mol)

bond: radicals formed | bond dissociation enthalpy (kJ/mol)
- C-S: [CH3] (methyl radical) + NC(=O)c1cc([S])ccc1C=O | 294
- C-S: C[S] + NC(=O)c1c[c]ccc1C=O | 371
- C-H: CSc1ccc([C]=O)c(C(N)=O)c1 + [H] (hydrogen atom) | 384
- C-H: [CH2]Sc1ccc(C=O)c(C(N)=O)c1 + [H] (hydrogen atom) | 399
- C-C: CSc1cc[c]c(C(N)=O)c1 + [CH]=O (formyl radical) | 402
- C-C: CSc1c[c]c(C=O)cc1 + N[C]=O | 413
- C-N: CSc1ccc(C=O)c([C]=O)c1 + [NH2] (amino radical) | 417
- N-H: CSc1ccc(C=O)c(C([NH])=O)c1 + [H] (hydrogen atom) | 470
- C-H: CSc1c[c]c(C=O)c(C(N)=O)c1 + [H] (hydrogen atom) | 471
- C-H: CSc1[c]cc(C=O)c(C(N)=O)c1 + [H] (hydrogen atom) | 474
- C-H: CSc1[c]c(C(N)=O)c(C=O)cc1 + [H] (hydrogen atom) | 475